Bond dissociation enthalpies, calculated (isolated molecules, 298.15 K, some bonds left out, from a machine-learned potential, ±0.02 eV):

OOC1CCCCC1:

bond,radicals formed,bond dissociation enthalpy (eV)
O-O,[OH] + [O]C1CCCCC1,1.935
C-O,[O]O + [CH]1CCCCC1,3.118
O-H,[O]OC1CCCCC1 + [H],3.669
C-H,OOC1[CH]CCCC1 + [H],4.347
C-H,OOC1C[CH]CCC1 + [H],4.288
C-H,OOC1CC[CH]CC1 + [H],4.307

SC1CCCC(Br)C1:

bond,radicals formed,bond dissociation enthalpy (eV)
C-S,[SH] + BrC1C[CH]CCC1,3.227
C-Br,SC1C[CH]CCC1 + [Br],3.105
S-H,[S]C1CCCC(Br)C1 + [H],3.803
C-H,S[C]1CCCC(Br)C1 + [H],4.036
C-H,SC1[CH]CCC(Br)C1 + [H],4.288
C-H,SC1C[CH]CC(Br)C1 + [H],4.293
C-H,SC1CC[CH]C(Br)C1 + [H],4.169
C-H,SC1CCC[C](Br)C1 + [H],4.227

SC1CCCC(Cl)C1:

bond,radicals formed,bond dissociation enthalpy (eV)
C-S,[SH] + ClC1C[CH]CCC1,3.224
C-Cl,SC1C[CH]CCC1 + [Cl],3.710
S-H,[S]C1CCCC(Cl)C1 + [H],3.803
C-H,S[C]1CCCC(Cl)C1 + [H],4.035
C-H,SC1[CH]CCC(Cl)C1 + [H],4.287
C-H,SC1C[CH]CC(Cl)C1 + [H],4.294
C-H,SC1CC[CH]C(Cl)C1 + [H],4.259
C-H,SC1CCC[C](Cl)C1 + [H],4.185
C-H,SC1[CH]C(Cl)CCC1 + [H],4.254

[N-]=[N+]=CC1CCCC(C=O)C1:

bond,radicals formed,bond dissociation enthalpy (eV)
C-C,[CH]=[N+]=[N-] + O=CC1C[CH]CCC1,3.694
C-C,[N-]=[N+]=CC1C[CH]CCC1 + [CH]=O,3.578
C-H,[N-]=[N+]=[C]C1CCCC(C=O)C1 + [H],4.142
C-H,[N-]=[N+]=C[C]1CCCC(C=O)C1 + [H],3.117
C-H,[N-]=[N+]=CC1[CH]CCC(C=O)C1 + [H],4.322
C-H,[N-]=[N+]=CC1C[CH]CC(C=O)C1 + [H],4.311
C-H,[N-]=[N+]=CC1CC[CH]C(C=O)C1 + [H],4.301
C-H,[N-]=[N+]=CC1CCC[C](C=O)C1 + [H],3.744
C-H,[N-]=[N+]=CC1CCCC([C]=O)C1 + [H],3.874
C-H,[N-]=[N+]=CC1[CH]C(C=O)CCC1 + [H],4.333

[N-]=[N+]=CC1CCCC([N+](=O)[O-])C1:

bond,radicals formed,bond dissociation enthalpy (eV)
C-C,[CH]=[N+]=[N-] + O=[N+]([O-])C1C[CH]CCC1,3.671
C-H,[N-]=[N+]=[C]C1CCCC([N+](=O)[O-])C1 + [H],4.146
C-H,[N-]=[N+]=C[C]1CCCC([N+](=O)[O-])C1 + [H],3.141
C-H,[N-]=[N+]=CC1[CH]CCC([N+](=O)[O-])C1 + [H],4.330
C-H,[N-]=[N+]=CC1C[CH]CC([N+](=O)[O-])C1 + [H],4.296
C-H,[N-]=[N+]=CC1CC[CH]C([N+](=O)[O-])C1 + [H],4.332
C-H,[N-]=[N+]=CC1CCC[C]([N+](=O)[O-])C1 + [H],4.076
C-H,[N-]=[N+]=CC1[CH]C([N+](=O)[O-])CCC1 + [H],4.392
C-N,[N-]=[N+]=CC1C[CH]CCC1 + O=[N+][O-],2.699

[N-]=[N+]=CC1CCCC(c2ccccc2)C1:

bond,radicals formed,bond dissociation enthalpy (eV)
C-C,[CH]=[N+]=[N-] + [CH]1CCCC(c2ccccc2)C1,3.705
C-C,[N-]=[N+]=CC1C[CH]CCC1 + [c]1ccccc1,4.417
C-H,[N-]=[N+]=[C]C1CCCC(c2ccccc2)C1 + [H],4.125
C-H,[N-]=[N+]=C[C]1CCCC(c2ccccc2)C1 + [H],3.110
C-H,[N-]=[N+]=CC1[CH]CCC(c2ccccc2)C1 + [H],4.334
C-H,[N-]=[N+]=CC1C[CH]CC(c2ccccc2)C1 + [H],4.290
C-H,[N-]=[N+]=CC1CC[CH]C(c2ccccc2)C1 + [H],4.294
C-H,[N-]=[N+]=CC1CCC[C](c2ccccc2)C1 + [H],3.832
C-H,[N-]=[N+]=CC1CCCC(c2[c]cccc2)C1 + [H],4.849
C-H,[N-]=[N+]=CC1CCCC(c2c[c]ccc2)C1 + [H],4.876
C-H,[N-]=[N+]=CC1CCCC(c2cc[c]cc2)C1 + [H],4.897
C-H,[N-]=[N+]=CC1[CH]C(c2ccccc2)CCC1 + [H],4.331